# Calculated conformers (isolated molecules, atoms numbered as in the SMILES, hydrogens last, machine-learned potential, ±0.4 kJ/mol)

## COCC(C)(C)[C@@H]1CC[C@@H]2S[C@H](N)C[C@H]2C1

conformer,shape,relative energy (kJ/mol)
1,C1-O2-C3-C4 179°; O2-C3-C4-C5 -65°; C3-C4-C7-C8 173°; S11-C12-N13-H35 -53°,0.0
2,C1-O2-C3-C4 179°; O2-C3-C4-C5 -65°; C3-C4-C7-C8 45°; S11-C12-N13-H35 -54°,3.5
3,C1-O2-C3-C4 179°; O2-C3-C4-C5 57°; C3-C4-C7-C8 177°; S11-C12-N13-H35 -53°,4.5
4,C1-O2-C3-C4 -179°; O2-C3-C4-C5 60°; C3-C4-C7-C8 -69°; S11-C12-N13-H35 -53°,4.7
5,C1-O2-C3-C4 180°; O2-C3-C4-C5 56°; C3-C4-C7-C8 53°; S11-C12-N13-H35 64°,5.8

## COCC(C)(C)[C@@H]1CCC[C@H]1OC(F)(F)F

conformer,shape,relative energy (kJ/mol)
1,C1-O2-C3-C4 178°; O2-C3-C4-C5 173°; C3-C4-C7-C8 53°; C10-C11-O12-C13 -94°; C11-O12-C13-F14 -62°,0.0
2,C1-O2-C3-C4 178°; O2-C3-C4-C5 173°; C3-C4-C7-C8 -170°; C10-C11-O12-C13 -154°; C11-O12-C13-F14 175°,2.1
3,C1-O2-C3-C4 177°; O2-C3-C4-C5 179°; C3-C4-C7-C8 49°; C10-C11-O12-C13 -84°; C11-O12-C13-F14 60°,3.3
4,C1-O2-C3-C4 173°; O2-C3-C4-C5 166°; C3-C4-C7-C8 177°; C10-C11-O12-C13 -71°; C11-O12-C13-F14 -50°,4.7
5,C1-O2-C3-C4 -179°; O2-C3-C4-C5 -178°; C3-C4-C7-C8 -54°; C10-C11-O12-C13 -158°; C11-O12-C13-F14 172°,5.3

## COCC(C)(C)N1CCCCC1

conformer,shape,relative energy (kJ/mol)
1,C1-O2-C3-C4 180°; O2-C3-C4-C5 65°; C3-C4-N7-C8 -159°; C4 on N7 equatorial,0.0
2,C1-O2-C3-C4 -179°; O2-C3-C4-C5 64°; C3-C4-N7-C8 73°; C4 on N7 equatorial,2.1
3,C1-O2-C3-C4 179°; O2-C3-C4-C5 159°; C3-C4-N7-C8 175°; C4 on N7 equatorial,3.1
4,C1-O2-C3-C4 178°; O2-C3-C4-C5 -66°; C3-C4-N7-C8 172°; C4 on N7 equatorial,4.3